## Geometry and vibrations, computed (isolated molecules, Å, at the energy minimum)

### C=C[C@H](CC)C[C@@H](C=C)CCO, C11H20O

32
C11H20O
H 1.9583 -0.1692 0.3862
H 1.1022 2.2370 1.5251
C 0.3405 -0.9018 -3.7148
H 0.3595 0.1583 -3.9325
H -2.8455 0.1480 1.0855
H 3.1848 0.4668 -1.7048
H 4.0486 -0.7607 -0.7808
H -2.0792 1.7312 2.8303
C 3.1433 -0.5650 -1.3538
H -0.6757 -1.7185 -0.0323
H 3.1500 -1.2102 -2.2307
C 1.8996 -0.7930 -0.5068
C 0.2867 2.5404 0.8807
H -1.4532 2.0108 -0.1506
C -0.6922 0.2254 0.8869
C 0.5978 -0.4815 -1.2507
H 0.2253 -1.5789 -4.5491
C -0.6309 -0.6729 -0.3541
H -1.9922 -1.1652 1.8824
H 0.2618 3.5734 0.5647
H 0.6325 0.5621 -1.5784
C -2.0406 0.6580 3.0018
H -1.5295 -0.4942 -0.9522
H -1.1449 0.4544 3.5987
O -3.2153 0.3436 3.7346
H 0.4370 -2.4207 -2.2831
H 0.1691 0.0175 1.5282
C -0.6485 1.6724 0.4977
H -3.2098 -0.5980 3.9156
H 1.8670 -1.8314 -0.1617
C -1.9620 -0.0891 1.6835
C 0.4557 -1.3488 -2.4655

Vibrational wavenumbers, cm⁻¹: 30, 54, 64, 81, 83, 92, 103, 135, 192, 225, 246, 262, 271, 292, 314, 331, 356, 429, 491, 499, 550, 690, 716, 774, 785, 813, 868, 934, 935, 937, 959, 1001, 1018, 1023, 1024, 1032, 1055, 1070, 1083, 1098, 1107, 1135, 1157, 1190, 1216, 1251, 1267, 1289, 1305, 1319, 1322, 1328, 1343, 1356, 1365, 1382, 1390, 1393, 1417, 1431, 1463, 1464, 1483, 1492, 1495, 1504, 1512, 1523, 1691, 1692, 3003, 3008, 3014, 3015, 3030, 3031, 3037, 3057, 3069, 3077, 3109, 3116, 3121, 3122, 3123, 3140, 3142, 3231, 3232, 3842
Zero-point energy: 181.1 kcal/mol
Entropy at 298.15 K (vibrations below 60 cm^-1 counted as 60): 519.5 J/(mol K)
Rotational constants (GHz): 1.495, 0.395, 0.366

### Cc1nnnc(C[C@@](O)(CCl)B(O)O)c1Br, C7H10BBrClN3O3

26
C7H10BBrClN3O3
C 1.4312 4.1618 -0.2361
C -0.2785 -3.1225 -0.8726
C 0.6132 2.9318 -0.0392
H 2.4585 3.9925 0.0841
C 0.9238 1.7013 -0.5929
H 0.6141 -1.7505 2.8778
Cl -1.2088 -4.4916 -0.2064
H 0.2143 -0.7415 -1.9201
H -2.2389 -0.6845 -0.2699
H 1.3334 -1.0357 -0.5959
C 0.3043 -0.7548 -0.8294
B -0.5729 -1.8541 1.3517
C 0.0799 0.6349 -0.3174
N -0.9986 0.8390 0.4489
Br 2.4410 1.4815 -1.6762
H 1.4617 4.4324 -1.2914
N -0.4868 3.0568 0.7263
H 0.7709 -3.3415 -0.6966
C -0.6621 -1.7918 -0.2449
H -2.4331 -2.2660 1.5768
O 0.6502 -1.6686 1.9218
N -1.2681 2.0287 0.9529
O -1.6574 -2.1021 2.1200
H -0.4835 -3.0969 -1.9405
O -2.0029 -1.5321 -0.6675
H 0.9950 4.9736 0.3366

Vibrational wavenumbers, cm⁻¹: 26, 39, 63, 69, 81, 105, 136, 138, 159, 187, 220, 227, 245, 253, 288, 317, 345, 411, 444, 468, 513, 520, 533, 558, 576, 593, 644, 675, 682, 728, 778, 789, 857, 886, 914, 960, 992, 1019, 1044, 1048, 1060, 1061, 1076, 1102, 1143, 1211, 1228, 1278, 1293, 1319, 1331, 1374, 1405, 1428, 1438, 1444, 1455, 1470, 1474, 1488, 1527, 1590, 3027, 3051, 3080, 3084, 3118, 3150, 3168, 3736, 3835, 3848
Zero-point energy: 117.0 kcal/mol
Entropy at 298.15 K (vibrations below 60 cm^-1 counted as 60): 554.7 J/(mol K)
Rotational constants (GHz): 0.651, 0.210, 0.176

### NC(=O)[C@@H](O)C(=O)Cc1ccc(N)cc1, C10H12N2O3

27
C10H12N2O3
H 0.1818 -2.1507 -2.6738
C 2.2204 2.0157 0.3265
N 3.1506 2.7471 0.9647
C -1.9658 -0.7700 0.2096
H -2.8320 -2.7290 0.3115
O -0.4916 1.8172 2.3967
O 1.9536 1.0417 2.5400
H -2.3408 -4.3667 -1.3884
H -2.5711 -0.3889 1.0226
C -0.0443 1.5194 1.3088
H 1.4584 0.0967 0.7761
C -1.0511 0.0721 -0.4204
C -0.2805 -0.4451 -1.4599
O 1.9960 2.0680 -0.8701
H 1.2257 1.3272 3.1155
H 0.4468 0.1922 -1.9461
H 3.3310 2.5598 1.9341
C 1.4243 1.0837 1.2452
C -1.3469 -2.6043 -1.2357
C -2.1161 -2.0904 -0.1899
H -0.3574 2.0738 -0.7138
H -1.1742 -4.1409 -2.5492
H 3.7603 3.3296 0.4219
C -0.4257 -1.7650 -1.8651
C -0.8714 1.4963 0.0531
H -1.8285 1.9580 0.2877
N -1.4512 -3.9477 -1.6014

Vibrational wavenumbers, cm⁻¹: 29, 40, 48, 69, 92, 148, 171, 273, 280, 304, 323, 353, 374, 398, 410, 418, 439, 494, 515, 546, 563, 591, 628, 637, 652, 690, 706, 742, 781, 833, 844, 852, 905, 918, 957, 970, 982, 1035, 1086, 1103, 1116, 1145, 1172, 1201, 1211, 1226, 1274, 1307, 1318, 1333, 1345, 1362, 1390, 1427, 1468, 1475, 1558, 1598, 1633, 1657, 1674, 1755, 1762, 3052, 3072, 3135, 3167, 3172, 3183, 3190, 3568, 3597, 3650, 3671, 3740
Zero-point energy: 135.5 kcal/mol
Entropy at 298.15 K (vibrations below 60 cm^-1 counted as 60): 498.3 J/(mol K)
Rotational constants (GHz): 1.167, 0.331, 0.299

### O=C(O)[C@H]1C=C[C@@H](c2ccc(Cl)cc2)C=C1, C13H11ClO2

27
C13H11ClO2
C 1.6252 -0.7983 0.6005
C -0.0963 -2.5938 0.7188
H 1.2410 0.7153 2.0363
H -0.2225 -0.0141 -1.3474
C -0.9318 -1.6103 1.4960
H -0.7350 1.7756 -2.9791
H 1.0314 2.9433 1.4844
C 0.6415 2.6817 0.5091
C 0.3580 3.6926 -0.4043
H -0.0047 -3.5142 1.3023
O -0.6752 -2.5144 -1.6364
C -0.8660 -2.9615 -0.5370
C -0.5601 -0.3484 1.7011
H 2.6174 -0.4715 0.3151
C 0.4337 1.3442 0.1861
H 0.5211 4.7306 -0.1550
C -0.1384 3.3494 -1.6521
C -0.0650 1.0233 -1.0776
H -1.2145 0.3161 2.2522
C -0.3521 2.0206 -1.9994
C 0.7239 0.2438 1.1943
H -1.8787 -1.9706 1.8760
O -1.8475 -3.8462 -0.2676
H 1.9516 -2.7439 -0.0941
Cl -0.4952 4.5978 -2.7995
C 1.2586 -2.0574 0.3745
H -2.3205 -3.9898 -1.0972

Vibrational wavenumbers, cm⁻¹: 29, 39, 48, 67, 106, 160, 194, 217, 248, 325, 342, 378, 391, 416, 447, 499, 541, 574, 588, 609, 613, 642, 695, 726, 748, 752, 766, 839, 853, 870, 907, 920, 949, 963, 995, 996, 999, 1006, 1024, 1034, 1114, 1118, 1125, 1160, 1186, 1201, 1215, 1223, 1256, 1278, 1317, 1345, 1347, 1361, 1386, 1406, 1436, 1446, 1529, 1622, 1643, 1688, 1734, 1812, 3016, 3038, 3163, 3164, 3174, 3176, 3185, 3187, 3210, 3211, 3767
Zero-point energy: 131.2 kcal/mol
Entropy at 298.15 K (vibrations below 60 cm^-1 counted as 60): 493.8 J/(mol K)
Rotational constants (GHz): 1.007, 0.237, 0.210

### O=C(O)[C@H]1C=C[C@H](c2ccc(Cl)cc2)C=C1, C13H11ClO2

27
C13H11ClO2
C -2.4189 -2.8222 -1.7601
C -1.1547 -0.5086 -0.8704
H -0.9325 1.5911 -0.8875
C -0.6194 0.9210 1.0960
H -3.6423 -1.5355 -2.9560
Cl -3.1997 -4.2642 -2.3178
H -1.0759 -3.8894 -0.4761
H -2.5160 0.5252 -2.1643
C 1.8288 0.9943 1.5506
C -2.8349 -1.5906 -2.2411
C -2.1960 -0.4390 -1.7905
C -1.3829 -2.9196 -0.8384
C 2.5610 2.2331 2.0326
H 0.0493 -1.8273 0.3178
O 3.8843 2.1465 1.7779
H 0.1845 1.1785 3.0098
C -0.7583 -1.7608 -0.3997
H 3.0337 0.7886 -0.2936
H 2.3317 0.1594 2.0544
C 0.9977 0.7239 -0.7861
H 1.2030 0.5950 -1.8418
C 2.0149 0.8245 0.0675
H -1.6383 0.9489 1.4623
O 2.0648 3.1788 2.5809
C -0.4495 0.7453 -0.3857
H 4.2768 2.9668 2.1016
C 0.3890 1.0364 1.9575

Vibrational wavenumbers, cm⁻¹: 20, 22, 37, 60, 96, 135, 197, 220, 276, 318, 346, 396, 410, 415, 430, 482, 542, 566, 586, 591, 617, 641, 683, 726, 732, 750, 763, 841, 843, 870, 910, 927, 942, 962, 982, 991, 1003, 1011, 1032, 1036, 1117, 1119, 1120, 1164, 1185, 1195, 1218, 1225, 1258, 1279, 1314, 1338, 1347, 1356, 1379, 1406, 1436, 1447, 1528, 1622, 1644, 1688, 1735, 1819, 3000, 3008, 3163, 3165, 3177, 3180, 3191, 3193, 3211, 3212, 3772
Zero-point energy: 131.0 kcal/mol
Entropy at 298.15 K (vibrations below 60 cm^-1 counted as 60): 495.9 J/(mol K)
Rotational constants (GHz): 1.796, 0.172, 0.169